Hydrolysis of the C(=O)-O bond with O by substituent, computed (gas phase, 298.15 K, ±0.6 kcal/mol)

substituent	molecule	product	reaction enthalpy (kcal/mol)
nitro	C=CC(O)C(=O)OC[N+](=O)[O-]	C=CC(O)C(=O)O + O=[N+]([O-])CO	-0.9
fluoro	C=CC(O)C(=O)OCF	C=CC(O)C(=O)O + OCF	-0.5
chloro	C=CC(O)C(=O)OCCl	C=CC(O)C(=O)O + OCCl	-0.5
bromo	C=CC(O)C(=O)OCBr	C=CC(O)C(=O)O + OCBr	-0.4
methylsulfonyl	C=CC(O)C(=O)OCS(C)(=O)=O	C=CC(O)C(=O)O + CS(=O)(=O)CO	-0.4
formyl	C=CC(O)C(=O)OCC=O	C=CC(O)C(=O)O + O=CCO	0.7
acetyl	C=CC(O)C(=O)OCC(C)=O	C=CC(O)C(=O)O + CC(=O)CO	0.9
carboxy	C=CC(O)C(=O)OCC(=O)O	C=CC(O)C(=O)O + O=C(O)CO	1.2
carbamoyl	C=CC(O)C(=O)OCC(N)=O	C=CC(O)C(=O)O + NC(=O)CO	1.3
trifluoromethyl	C=CC(O)C(=O)OCC(F)(F)F	C=CC(O)C(=O)O + OCC(F)(F)F	1.4
methoxy	C=CC(O)C(=O)OCOC	C=CC(O)C(=O)O + COCO	1.4
cyano	C=CC(O)C(=O)OCC#N	C=CC(O)C(=O)O + N#CCO	1.6
methylthio	C=CC(O)C(=O)OCSC	C=CC(O)C(=O)O + CSCO	2.2
acetamido	C=CC(O)C(=O)OCNC(C)=O	C=CC(O)C(=O)O + CC(=O)NCO	3.1
aminomethyl	C=CC(O)C(=O)OCCN	C=CC(O)C(=O)O + NCCO	3.2
ethynyl	C#CCOC(=O)C(O)C=C	C#CCO + C=CC(O)C(=O)O	3.2
mercapto	C=CC(O)C(=O)OCS	C=CC(O)C(=O)O + OCS	3.3
hydroxy	C=CC(O)C(=O)OCO	C=CC(O)C(=O)O + OCO	3.5
hydroxymethyl	C=CC(O)C(=O)OCCO	C=CC(O)C(=O)O + OCCO	3.7
benzyl	C=CC(O)C(=O)OCCc1ccccc1	C=CC(O)C(=O)O + OCCc1ccccc1	4.3
vinyl	C=CCOC(=O)C(O)C=C	C=CC(O)C(=O)O + C=CCO	4.4
cyclopropyl	C=CC(O)C(=O)OCC1CC1	C=CC(O)C(=O)O + OCC1CC1	5.0
phenyl	C=CC(O)C(=O)OCc1ccccc1	C=CC(O)C(=O)O + OCc1ccccc1	5.0
dimethylamino	C=CC(O)C(=O)OCN(C)C	C=CC(O)C(=O)O + CN(C)CO	5.1
H	C=CC(O)C(=O)OC	C=CC(O)C(=O)O + CO	5.3
methyl	C=CC(O)C(=O)OCC	C=CC(O)C(=O)O + CCO	5.4
ethyl	C=CC(O)C(=O)OCCC	C=CC(O)C(=O)O + CCCO	5.4
tert-butyl	C=CC(O)C(=O)OCC(C)(C)C	C=CC(O)C(=O)O + CC(C)(C)CO	5.7
isopropyl	C=CC(O)C(=O)OCC(C)C	C=CC(O)C(=O)O + CC(C)CO	5.8
amino	C=CC(O)C(=O)OCN	C=CC(O)C(=O)O + NCO	5.9